Bond strengths, calculated (gas phase, 298.15 K, ±0.5 kcal/mol):

CC(=O)ONc1cocn1

bond	radicals formed	bond dissociation enthalpy (kcal/mol)
N-O	CC([O])=O + [NH]c1cocn1	39.2
C-O	acetyl radical, C[C]=O + [O]Nc1cocn1	65.3
N-H	CC(=O)O[N]c1cocn1 + hydrogen atom, [H]	81.3
C-N	CC(=O)O[NH] + [c]1cocn1	94.0
C-C	methyl radical, [CH3] + O=[C]ONc1cocn1	95.2
C-H	[CH2]C(=O)ONc1cocn1 + hydrogen atom, [H]	98.7
C-H	CC(=O)ONc1co[c]n1 + hydrogen atom, [H]	119.3
C-H	CC(=O)ONc1[c]ocn1 + hydrogen atom, [H]	123.2

CN(C)c1cc(CCO)cc2ncccc12

bond	radicals formed	bond dissociation enthalpy (kcal/mol)
C-N	methyl radical, [CH3] + C[N]c1cc(CCO)cc2ncccc12	66.9
C-C	[CH2]c1cc(N(C)C)c2cccnc2c1 + [CH2]O	74.9
C-H	CN(C)c1cc([CH]CO)cc2ncccc12 + hydrogen atom, [H]	89.0
C-H	[CH2]N(C)c1cc(CCO)cc2ncccc12 + hydrogen atom, [H]	92.5
C-N	C[N]C + OCCc1c[c]c2cccnc2c1	93.9
C-H	CN(C)c1cc(C[CH]O)cc2ncccc12 + hydrogen atom, [H]	94.8
C-O	[CH2]Cc1cc(N(C)C)c2cccnc2c1 + hydroxyl radical, [OH]	95.4
C-C	CN(C)c1c[c]cc2ncccc12 + [CH2]CO	104.2
O-H	CN(C)c1cc(CC[O])cc2ncccc12 + hydrogen atom, [H]	105.8
C-H	CN(C)c1cc(CCO)cc2n[c]ccc12 + hydrogen atom, [H]	106.1
C-H	CN(C)c1cc(CCO)cc2ncc[c]c12 + hydrogen atom, [H]	111.6
C-H	CN(C)c1[c]c(CCO)cc2ncccc12 + hydrogen atom, [H]	112.4
C-H	CN(C)c1cc(CCO)cc2nc[c]cc12 + hydrogen atom, [H]	113.2
C-H	CN(C)c1cc(CCO)[c]c2ncccc12 + hydrogen atom, [H]	115.5

CC(=O)ONC(=S)NCCl

bond	radicals formed	bond dissociation enthalpy (kcal/mol)
N-O	CC([O])=O + [NH]C(=S)NCCl	46.5
C-O	acetyl radical, C[C]=O + [O]NC(=S)NCCl	63.8
C-N	CC(=O)O[NH] + S=[C]NCCl	76.9
C-Cl	[CH2]NC(=S)NOC(C)=O + chlorine atom, [Cl]	77.2
C-N	CC(=O)ONC([NH])=S + [CH2]Cl	81.4
N-H	CC(=O)O[N]C(=S)NCCl + hydrogen atom, [H]	88.2
C-N	CC(=O)ON[C]=S + [NH]CCl	91.6
C-H	CC(=O)ONC(=S)N[CH]Cl + hydrogen atom, [H]	94.5
C-C	methyl radical, [CH3] + O=[C]ONC(=S)NCCl	95.8
N-H	CC(=O)ONC(=S)[N]CCl + hydrogen atom, [H]	98.7
C-H	[CH2]C(=O)ONC(=S)NCCl + hydrogen atom, [H]	100.1

N#CC(O)(O)Cc1ccccc1

bond	radicals formed	bond dissociation enthalpy (kcal/mol)
C-C	N#C[C](O)O + benzyl radical, [CH2]c1ccccc1	71.8
C-O	N#C[C](O)Cc1ccccc1 + hydroxyl radical, [OH]	89.4
C-H	N#CC(O)(O)[CH]c1ccccc1 + hydrogen atom, [H]	93.4
C-C	[CH2]C(O)(O)C#N + phenyl radical, [c]1ccccc1	106.4
O-H	N#CC([O])(O)Cc1ccccc1 + hydrogen atom, [H]	110.6
C-H	N#CC(O)(O)Cc1[c]cccc1 + hydrogen atom, [H]	112.7
C-C	[C]#N + O[C](O)Cc1ccccc1	112.8
C-H	N#CC(O)(O)Cc1c[c]ccc1 + hydrogen atom, [H]	112.8
C-H	N#CC(O)(O)Cc1cc[c]cc1 + hydrogen atom, [H]	113.1

CSC1CN(O)CCO1

bond	radicals formed	bond dissociation enthalpy (kcal/mol)
N-O	CSC1C[N]CCO1 + hydroxyl radical, [OH]	62.9
C-S	C[S] + ON1C[CH]OCC1	71.5
C-S	methyl radical, [CH3] + ON1CCOC([S])C1	74.2
O-H	CSC1CN([O])CCO1 + hydrogen atom, [H]	75.8
C-H	CS[C]1CN(O)CCO1 + hydrogen atom, [H]	92.8
C-H	CSC1[CH]N(O)CCO1 + hydrogen atom, [H]	94.4
C-H	[CH2]SC1CN(O)CCO1 + hydrogen atom, [H]	95.6
C-H	CSC1CN(O)[CH]CO1 + hydrogen atom, [H]	96.3
C-H	CSC1CN(O)C[CH]O1 + hydrogen atom, [H]	97.9

O=C(O)CC(=O)c1ccco1

bond	radicals formed	bond dissociation enthalpy (kcal/mol)
C-C	[CH2]C(=O)O + O=[C]c1ccco1	80.4
C-C	O=[C]O + [CH2]C(=O)c1ccco1	84.9
C-H	O=C(O)[CH]C(=O)c1ccco1 + hydrogen atom, [H]	91.0
C-C	O=[C]CC(=O)O + [c]1ccco1	108.3
C-O	O=[C]CC(=O)c1ccco1 + hydroxyl radical, [OH]	109.3
O-H	[O]C(=O)CC(=O)c1ccco1 + hydrogen atom, [H]	110.6
C-H	O=C(O)CC(=O)c1cc[c]o1 + hydrogen atom, [H]	120.2
C-H	O=C(O)CC(=O)c1c[c]co1 + hydrogen atom, [H]	120.7
C-H	O=C(O)CC(=O)c1[c]cco1 + hydrogen atom, [H]	121.3